## Computed bond dissociation enthalpies (gas phase, 298.15 K, ±0.5 kcal/mol)

### NC(=O)CC(O)CC(=O)O

bond: radicals formed | bond dissociation enthalpy (kcal/mol)
C-C: NC(=O)C[CH]O + [CH2]C(=O)O | 83.5
C-C: [CH2]C(N)=O + O=C(O)C[CH]O | 85.5
C-C: N[C]=O + [CH2]C(O)CC(=O)O | 90.2
C-H: NC(=O)C[C](O)CC(=O)O + hydrogen atom, [H] | 93.8
C-C: [CH2]C(O)CC(N)=O + O=[C]O | 94.9
C-H: NC(=O)CC(O)[CH]C(=O)O + hydrogen atom, [H] | 95.7
C-H: NC(=O)[CH]C(O)CC(=O)O + hydrogen atom, [H] | 97.4
C-O: NC(=O)C[CH]CC(=O)O + hydroxyl radical, [OH] | 97.7
C-N: amino radical, [NH2] + O=[C]CC(O)CC(=O)O | 100.8
O-H: NC(=O)CC([O])CC(=O)O + hydrogen atom, [H] | 109.9
C-O: NC(=O)CC(O)C[C]=O + hydroxyl radical, [OH] | 110.1
O-H: NC(=O)CC(O)CC([O])=O + hydrogen atom, [H] | 111.3
N-H: [NH]C(=O)CC(O)CC(=O)O + hydrogen atom, [H] | 115.0

### CC(=O)c1cncc(Cl)c1

C-C: methyl radical, [CH3] + O=[C]c1cncc(Cl)c1 | 86.1
C-Cl: CC(=O)c1c[c]cnc1 + chlorine atom, [Cl] | 96.1
C-H: [CH2]C(=O)c1cncc(Cl)c1 + hydrogen atom, [H] | 96.6
C-C: acetyl radical, C[C]=O + Clc1c[c]cnc1 | 97.4
C-H: CC(=O)c1[c]ncc(Cl)c1 + hydrogen atom, [H] | 107.2
C-H: CC(=O)c1cn[c]c(Cl)c1 + hydrogen atom, [H] | 108.8
C-H: CC(=O)c1[c]c(Cl)cnc1 + hydrogen atom, [H] | 113.7

### OCCc1cc2c(cc1C(F)F)CCCC2

C-C: [CH2]O + [CH2]c1cc2c(cc1C(F)F)CCCC2 | 75.5
C-H: OCCc1cc2c(cc1C(F)F)CCC[CH]2 + hydrogen atom, [H] | 85.9
C-H: OCCc1cc2c(cc1C(F)F)[CH]CCC2 + hydrogen atom, [H] | 86.8
C-H: OC[CH]c1cc2c(cc1C(F)F)CCCC2 + hydrogen atom, [H] | 90.0
C-H: O[CH]Cc1cc2c(cc1C(F)F)CCCC2 + hydrogen atom, [H] | 94.8
C-O: hydroxyl radical, [OH] + [CH2]Cc1cc2c(cc1C(F)F)CCCC2 | 95.2
C-H: OCCc1cc2c(cc1[C](F)F)CCCC2 + hydrogen atom, [H] | 95.3
C-H: OCCc1cc2c(cc1C(F)F)CC[CH]C2 + hydrogen atom, [H] | 98.8
C-H: OCCc1cc2c(cc1C(F)F)C[CH]CC2 + hydrogen atom, [H] | 98.8
C-C: [CH2]CO + FC(F)c1[c]cc2c(c1)CCCC2 | 104.1
O-H: [O]CCc1cc2c(cc1C(F)F)CCCC2 + hydrogen atom, [H] | 105.1
C-C: OCCc1[c]cc2c(c1)CCCC2 + F[CH]F | 105.6
C-F: OCCc1cc2c(cc1[CH]F)CCCC2 + fluorine atom, [F] | 108.3
C-H: OCCc1[c]c2c(cc1C(F)F)CCCC2 + hydrogen atom, [H] | 112.3
C-H: OCCc1cc2c([c]c1C(F)F)CCCC2 + hydrogen atom, [H] | 112.4

### CC(=O)Oc1cc2cccc(C(C)=O)c2[nH]1

C-O: acetyl radical, C[C]=O + CC(=O)c1cccc2cc([O])[nH]c12 | 59.9
C-C: CC(=O)Oc1cc2cccc([C]=O)c2[nH]1 + methyl radical, [CH3] | 86.6
N-H: CC(=O)OC1=Cc2cccc(C(C)=O)c2[N]1 + hydrogen atom, [H] | 93.9
C-C: methyl radical, [CH3] + CC(=O)c1cccc2cc(O[C]=O)[nH]c12 | 94.6
C-H: [CH2]C(=O)c1cccc2cc(OC(C)=O)[nH]c12 + hydrogen atom, [H] | 96.6
C-H: [CH2]C(=O)Oc1cc2cccc(C(C)=O)c2[nH]1 + hydrogen atom, [H] | 98.0
C-C: CC(=O)Oc1cc2ccc[c]c2[nH]1 + acetyl radical, C[C]=O | 103.7
C-O: CC([O])=O + CC(=O)c1cccc2c[c][nH]c12 | 105.6
C-H: CC(=O)Oc1cc2cc[c]c(C(C)=O)c2[nH]1 + hydrogen atom, [H] | 112.5
C-H: CC(=O)Oc1cc2[c]ccc(C(C)=O)c2[nH]1 + hydrogen atom, [H] | 113.2
C-H: CC(=O)Oc1cc2c[c]cc(C(C)=O)c2[nH]1 + hydrogen atom, [H] | 113.3
C-H: CC(=O)Oc1[c]c2cccc(C(C)=O)c2[nH]1 + hydrogen atom, [H] | 120.7

### NC(C(=O)NCF)c1ccccc1

C-C: N[CH]c1ccccc1 + O=[C]NCF | 71.4
C-N: amino radical, [NH2] + O=C([CH]c1ccccc1)NCF | 74.9
C-H: N[C](C(=O)NCF)c1ccccc1 + hydrogen atom, [H] | 76.5
C-C: N[CH]C(=O)NCF + phenyl radical, [c]1ccccc1 | 85.1
C-N: NC([C]=O)c1ccccc1 + [NH]CF | 98.5
C-H: NC(C(=O)N[CH]F)c1ccccc1 + hydrogen atom, [H] | 98.6
N-H: [NH]C(C(=O)NCF)c1ccccc1 + hydrogen atom, [H] | 101.3
C-N: [NH]C(=O)C(N)c1ccccc1 + [CH2]F | 102.8
C-F: [CH2]NC(=O)C(N)c1ccccc1 + fluorine atom, [F] | 109.0
N-H: NC(C(=O)[N]CF)c1ccccc1 + hydrogen atom, [H] | 112.2
C-H: NC(C(=O)NCF)c1[c]cccc1 + hydrogen atom, [H] | 112.4
C-H: NC(C(=O)NCF)c1c[c]ccc1 + hydrogen atom, [H] | 112.6
C-H: NC(C(=O)NCF)c1cc[c]cc1 + hydrogen atom, [H] | 113.0

### CC(=O)NNc1csnn1

N-N: CC([NH])=O + [NH]c1csnn1 | 61.8
C-N: acetyl radical, C[C]=O + [NH]Nc1csnn1 | 74.5
N-H: CC(=O)N[N]c1csnn1 + hydrogen atom, [H] | 74.8
N-H: CC(=O)[N]Nc1csnn1 + hydrogen atom, [H] | 77.8
C-N: CC(=O)N[NH] + [c]1csnn1 | 86.6
C-C: methyl radical, [CH3] + O=[C]NNc1csnn1 | 89.4
C-H: [CH2]C(=O)NNc1csnn1 + hydrogen atom, [H] | 98.6
C-H: CC(=O)NNc1[c]snn1 + hydrogen atom, [H] | 112.9